Calculated geometry and vibrations (isolated molecules, Å, at the energy minimum):

CCCC(=O)P(C)C, C6H13OP

21
CCCC(=O)P(C)C
H 1.8832 1.4796 -1.2619
C 1.4081 0.0007 -2.7503
C 1.0149 1.1482 -1.8306
C -0.0695 -1.4565 2.6723
H -1.6203 0.9854 2.0223
H -0.4713 1.6369 -0.3294
P -0.9419 -1.2010 1.0851
O 1.5418 -0.3988 0.4601
H -0.7305 -1.9743 3.3655
H 0.5541 -0.3319 -3.3420
H -2.8640 -0.2635 2.2049
H 1.7759 -0.8484 -2.1762
C -0.0882 0.7582 -0.8577
C -2.1141 0.1475 1.5302
H -0.9451 0.3255 -1.3829
C 0.3671 -0.2170 0.2124
H -2.6295 0.5035 0.6401
H 0.2589 -0.5153 3.1114
H 2.1941 0.3038 -3.4399
H 0.6735 1.9972 -2.4240
H 0.8030 -2.0796 2.4905

Frequencies (harmonic, cm-1): 44, 51, 120, 144, 149, 185, 203, 218, 251, 286, 311, 399, 427, 528, 679, 700, 740, 816, 828, 862, 877, 907, 925, 969, 1017, 1065, 1088, 1144, 1245, 1300, 1318, 1332, 1372, 1390, 1418, 1453, 1465, 1466, 1479, 1481, 1490, 1507, 1516, 1716, 3019, 3034, 3038, 3042, 3051, 3061, 3094, 3115, 3121, 3126, 3130, 3134, 3147
Zero-point energy: 112.9 kcal/mol
Entropy at 298.15 K (vibrations below 60 cm^-1 counted as 60): 431.7 J/(mol K)
Rotational constants (GHz): 3.157, 0.939, 0.820

NC(=O)[C@@H](c1ccccc1)C(F)(F)F, C9H8F3NO

22
NC(=O)[C@@H](c1ccccc1)C(F)(F)F
C -1.0820 -1.3965 1.8299
H -1.9235 -1.4325 2.5070
F -0.3844 -0.5788 -2.8546
C -0.7527 0.5372 -2.2068
N 1.0592 2.7159 0.1090
F -2.0250 0.3906 -1.8620
C -1.0034 -0.3797 0.8866
C 0.0771 -0.3290 0.0056
H -0.1496 -3.1518 2.6421
H 1.1804 0.7546 -1.4626
H 1.7713 -3.0633 1.0820
C 1.0719 -1.3005 0.0828
C -0.0658 2.1343 -0.3877
C 0.1797 0.7703 -1.0291
H 1.9082 2.1913 0.2040
H 0.9344 3.5246 0.6914
C 0.9933 -2.3152 1.0303
O -1.1627 2.6425 -0.3129
C -0.0849 -2.3641 1.9053
F -0.6724 1.5430 -3.0827
H 1.9063 -1.2680 -0.6060
H -1.7754 0.3752 0.8283

Frequencies (harmonic, cm-1): 21, 42, 67, 82, 138, 158, 239, 297, 307, 318, 332, 358, 411, 488, 518, 539, 551, 611, 625, 635, 711, 732, 735, 778, 863, 872, 910, 932, 974, 994, 1012, 1020, 1052, 1095, 1104, 1160, 1175, 1194, 1206, 1213, 1273, 1310, 1322, 1354, 1378, 1420, 1491, 1534, 1634, 1634, 1653, 1785, 3079, 3174, 3187, 3195, 3203, 3211, 3597, 3732
Zero-point energy: 101.0 kcal/mol
Entropy at 298.15 K (vibrations below 60 cm^-1 counted as 60): 465.4 J/(mol K)
Rotational constants (GHz): 1.039, 0.543, 0.462

CC(=O)[C@@H](O)/C=C/C(=O)c1ccc(C)cc1, C13H14O3

30
CC(=O)[C@@H](O)/C=C/C(=O)c1ccc(C)cc1
H -5.8010 1.2248 -1.6335
C 1.0749 -0.2277 0.1588
H 4.7082 -0.5982 2.6772
H -2.6644 0.1998 -3.1258
H 4.2934 -0.4579 0.1311
C -1.3852 0.3591 -1.4149
H -2.2167 1.8201 1.5132
C -4.9349 1.4273 -2.2614
H -4.3495 2.1397 0.2911
C 4.1152 -1.5080 2.7612
H 4.6413 -2.2511 3.3515
C -1.2500 0.8164 -0.1047
H 3.2814 -2.7364 -0.6576
O 3.1181 -1.8070 -0.8749
C 2.2794 -0.2215 0.7307
H 0.8855 -0.8817 -0.6778
C 3.4126 -1.0976 0.2895
H -4.9931 0.7935 -3.1437
C -3.5169 1.6443 -0.1916
H -0.5653 -0.1364 -1.9137
O 3.8320 -3.2546 1.1591
H 2.4588 0.4539 1.5596
C -2.3313 1.4655 0.4990
C 0.0074 0.6681 0.6804
H -5.0022 2.4653 -2.5889
O 0.1543 1.2676 1.7327
C -2.5760 0.5535 -2.1071
C 3.7984 -2.0699 1.4082
C -3.6567 1.1953 -1.5088
H 3.1822 -1.2461 3.2613

Frequencies (harmonic, cm-1): 18, 22, 30, 56, 65, 87, 99, 128, 158, 202, 239, 271, 280, 327, 353, 354, 411, 415, 452, 480, 492, 551, 590, 618, 646, 664, 696, 735, 789, 812, 840, 859, 880, 892, 960, 974, 987, 1002, 1008, 1010, 1038, 1045, 1054, 1064, 1132, 1174, 1203, 1216, 1230, 1247, 1261, 1313, 1320, 1333, 1351, 1368, 1401, 1418, 1425, 1439, 1475, 1486, 1495, 1500, 1550, 1617, 1658, 1679, 1724, 1776, 2965, 3041, 3049, 3108, 3121, 3132, 3167, 3171, 3175, 3178, 3204, 3209, 3230, 3691
Zero-point energy: 151.4 kcal/mol
Entropy at 298.15 K (vibrations below 60 cm^-1 counted as 60): 543.7 J/(mol K)
Rotational constants (GHz): 1.454, 0.194, 0.177

CC(=O)[C@@H](O)/C=C\C(=O)c1ccc(C)cc1, C13H14O3

30
CC(=O)[C@@H](O)/C=C\C(=O)c1ccc(C)cc1
H 2.8207 2.8401 4.3163
O -3.1836 -2.1259 -3.9354
H 3.7816 1.3590 4.3332
H -0.6930 -3.0153 -2.3725
C 2.4262 1.5095 2.6754
H -1.9450 -2.8393 -1.1726
C -2.3560 -0.0591 -1.3846
H -3.1392 -0.2103 -4.2478
C -0.1289 -0.2772 -0.2833
O 0.3574 -1.0518 -1.0952
H 2.3204 -1.0144 0.3916
H 4.1690 2.6440 3.1983
C 2.0027 -0.1635 0.9768
C -2.3826 -1.9243 -3.0468
H -2.0154 0.4134 0.6154
C 3.3470 2.1232 3.6901
C 1.1572 2.0330 2.4442
C -1.7729 -3.0201 -2.2326
H 3.8195 -0.0180 2.0947
H 0.8261 2.8950 3.0079
O -2.6031 0.3743 -3.6910
H -2.1988 -3.9724 -2.5313
C 0.3098 1.4635 1.4996
C 2.8359 0.4014 1.9262
C -1.5745 0.0469 -0.3009
C 0.7245 0.3585 0.7580
H -3.3983 0.2280 -1.3040
C -1.9644 -0.4732 -2.7734
H -0.8789 -0.4272 -2.8889
H -0.6635 1.9023 1.3325

Frequencies (harmonic, cm-1): 11, 21, 41, 55, 63, 104, 116, 134, 144, 226, 257, 295, 308, 326, 355, 395, 411, 416, 446, 482, 488, 541, 578, 625, 646, 656, 687, 728, 780, 804, 825, 857, 866, 884, 975, 984, 1000, 1001, 1010, 1021, 1036, 1044, 1064, 1085, 1131, 1133, 1201, 1220, 1237, 1246, 1269, 1279, 1321, 1332, 1340, 1404, 1418, 1419, 1432, 1450, 1463, 1478, 1494, 1501, 1550, 1617, 1656, 1663, 1709, 1764, 3042, 3055, 3058, 3109, 3131, 3132, 3161, 3170, 3176, 3179, 3193, 3205, 3208, 3678
Zero-point energy: 151.6 kcal/mol
Entropy at 298.15 K (vibrations below 60 cm^-1 counted as 60): 537.5 J/(mol K)
Rotational constants (GHz): 1.727, 0.204, 0.191

N[C@@H](CO)C(=O)NCS, C4H10N2O2S

19
N[C@@H](CO)C(=O)NCS
H 0.6251 -3.4187 0.4137
H -0.6374 0.6653 -1.8568
H 1.9495 -2.3038 0.0355
H -2.7183 0.6226 -0.9003
C -0.6814 0.7113 -0.7662
O 0.7617 2.6761 -0.9360
H -1.2355 2.7766 -0.6732
H -0.3564 2.2017 0.7492
C -0.4021 2.1544 -0.3468
H -0.9283 -1.6661 -0.0250
O 1.5781 0.1928 -0.0943
N -1.9855 0.2085 -0.3413
S 1.2814 -2.2050 2.3339
H 1.9593 -1.0582 2.2084
H 1.4665 2.0600 -0.6955
C 0.9986 -2.4081 0.5472
N 0.0619 -1.4781 -0.0172
H -2.1644 0.4731 0.6207
C 0.4271 -0.2043 -0.2559

Frequencies (harmonic, cm-1): 41, 66, 84, 167, 196, 262, 266, 288, 338, 368, 407, 426, 565, 584, 632, 658, 695, 740, 788, 874, 886, 995, 1046, 1072, 1105, 1125, 1143, 1196, 1226, 1255, 1305, 1328, 1335, 1388, 1409, 1463, 1466, 1511, 1560, 1664, 1714, 2705, 2982, 3059, 3086, 3102, 3167, 3494, 3590, 3597, 3720
Zero-point energy: 97.4 kcal/mol
Entropy at 298.15 K (vibrations below 60 cm^-1 counted as 60): 420.9 J/(mol K)
Rotational constants (GHz): 2.419, 0.726, 0.637